Enthalpies of homolysis, calculated (isolated molecules, 298.15 K, ±0.6 kcal/mol)

CC(=O)OC1CC(N(C)C)CCC1=O:

{"bond": "C-N", "radicals_formed": "C[N]C1CCC(=O)C(OC(C)=O)C1 + [CH3] (methyl radical)", "enthalpy_of_homolysis_kcal_per_mol": 76.8}
{"bond": "C-N", "radicals_formed": "CC(=O)OC1C[CH]CCC1=O + C[N]C", "enthalpy_of_homolysis_kcal_per_mol": 77.4}
{"bond": "C-O", "radicals_formed": "CC([O])=O + CN(C)C1C[CH]C(=O)CC1", "enthalpy_of_homolysis_kcal_per_mol": 80.8}
{"bond": "C-H", "radicals_formed": "CC(=O)O[C]1CC(N(C)C)CCC1=O + [H] (hydrogen atom)", "enthalpy_of_homolysis_kcal_per_mol": 89.6}
{"bond": "C-H", "radicals_formed": "CC(=O)OC1C[C](N(C)C)CCC1=O + [H] (hydrogen atom)", "enthalpy_of_homolysis_kcal_per_mol": 91.8}
{"bond": "C-H", "radicals_formed": "CC(=O)OC1CC(N(C)C)C[CH]C1=O + [H] (hydrogen atom)", "enthalpy_of_homolysis_kcal_per_mol": 92.6}
{"bond": "C-C", "radicals_formed": "[CH3] (methyl radical) + CN(C)C1CCC(=O)C(O[C]=O)C1", "enthalpy_of_homolysis_kcal_per_mol": 94.2}
{"bond": "C-H", "radicals_formed": "[CH2]N(C)C1CCC(=O)C(OC(C)=O)C1 + [H] (hydrogen atom)", "enthalpy_of_homolysis_kcal_per_mol": 95.3}
{"bond": "C-H", "radicals_formed": "CC(=O)OC1CC(N(C)C)[CH]CC1=O + [H] (hydrogen atom)", "enthalpy_of_homolysis_kcal_per_mol": 98.8}
{"bond": "C-H", "radicals_formed": "[CH2]C(=O)OC1CC(N(C)C)CCC1=O + [H] (hydrogen atom)", "enthalpy_of_homolysis_kcal_per_mol": 98.8}
{"bond": "C-O", "radicals_formed": "C[C]=O (acetyl radical) + CN(C)C1CCC(=O)C([O])C1", "enthalpy_of_homolysis_kcal_per_mol": 98.9}
{"bond": "C-H", "radicals_formed": "CC(=O)OC1[CH]C(N(C)C)CCC1=O + [H] (hydrogen atom)", "enthalpy_of_homolysis_kcal_per_mol": 99.9}

CC(C)(C)CNC(=O)CP(=O)(O)O:

{"bond": "C-C", "radicals_formed": "C[C](C)C (tert-butyl radical) + [CH2]NC(=O)CP(=O)(O)O", "enthalpy_of_homolysis_kcal_per_mol": 83.2}
{"bond": "C-C", "radicals_formed": "[CH3] (methyl radical) + C[C](C)CNC(=O)CP(=O)(O)O", "enthalpy_of_homolysis_kcal_per_mol": 88.3}
{"bond": "C-C", "radicals_formed": "CC(C)(C)CN[C]=O + [CH2]P(=O)(O)O", "enthalpy_of_homolysis_kcal_per_mol": 92.5}
{"bond": "C-P", "radicals_formed": "[CH2]C(=O)NCC(C)(C)C + O=[P](O)O", "enthalpy_of_homolysis_kcal_per_mol": 93.3}
{"bond": "C-H", "radicals_formed": "CC(C)(C)[CH]NC(=O)CP(=O)(O)O + [H] (hydrogen atom)", "enthalpy_of_homolysis_kcal_per_mol": 96.1}
{"bond": "C-H", "radicals_formed": "CC(C)(C)CNC(=O)[CH]P(=O)(O)O + [H] (hydrogen atom)", "enthalpy_of_homolysis_kcal_per_mol": 98.0}
{"bond": "C-H", "radicals_formed": "[CH2]C(C)(C)CNC(=O)CP(=O)(O)O + [H] (hydrogen atom)", "enthalpy_of_homolysis_kcal_per_mol": 102.0}
{"bond": "C-N", "radicals_formed": "[CH2]C(C)(C)C + [NH]C(=O)CP(=O)(O)O", "enthalpy_of_homolysis_kcal_per_mol": 102.3}
{"bond": "C-N", "radicals_formed": "CC(C)(C)C[NH] + O=[C]CP(=O)(O)O", "enthalpy_of_homolysis_kcal_per_mol": 103.1}
{"bond": "N-H", "radicals_formed": "CC(C)(C)C[N]C(=O)CP(=O)(O)O + [H] (hydrogen atom)", "enthalpy_of_homolysis_kcal_per_mol": 110.4}
{"bond": "O-H", "radicals_formed": "CC(C)(C)CNC(=O)CP([O])(=O)O + [H] (hydrogen atom)", "enthalpy_of_homolysis_kcal_per_mol": 115.0}
{"bond": "O-P", "radicals_formed": "CC(C)(C)CNC(=O)C[P](=O)O + [OH] (hydroxyl radical)", "enthalpy_of_homolysis_kcal_per_mol": 122.0}

CC(=O)OCN(C)C(=O)CS:

{"bond": "C-S", "radicals_formed": "[CH2]C(=O)N(C)COC(C)=O + [SH] (sulfanyl radical)", "enthalpy_of_homolysis_kcal_per_mol": 71.0}
{"bond": "C-C", "radicals_formed": "CC(=O)OCN(C)[C]=O + [CH2]S", "enthalpy_of_homolysis_kcal_per_mol": 79.4}
{"bond": "C-O", "radicals_formed": "CC([O])=O + [CH2]N(C)C(=O)CS", "enthalpy_of_homolysis_kcal_per_mol": 83.6}
{"bond": "C-H", "radicals_formed": "CC(=O)OCN(C)C(=O)[CH]S + [H] (hydrogen atom)", "enthalpy_of_homolysis_kcal_per_mol": 84.2}
{"bond": "S-H", "radicals_formed": "CC(=O)OCN(C)C(=O)C[S] + [H] (hydrogen atom)", "enthalpy_of_homolysis_kcal_per_mol": 88.5}
{"bond": "C-N", "radicals_formed": "CC(=O)OC[N]C(=O)CS + [CH3] (methyl radical)", "enthalpy_of_homolysis_kcal_per_mol": 91.0}
{"bond": "C-N", "radicals_formed": "[CH2]OC(C)=O + C[N]C(=O)CS", "enthalpy_of_homolysis_kcal_per_mol": 91.6}
{"bond": "C-N", "radicals_formed": "C[N]COC(C)=O + O=[C]CS", "enthalpy_of_homolysis_kcal_per_mol": 91.8}
{"bond": "C-C", "radicals_formed": "[CH3] (methyl radical) + CN(CO[C]=O)C(=O)CS", "enthalpy_of_homolysis_kcal_per_mol": 94.6}
{"bond": "C-H", "radicals_formed": "[CH2]N(COC(C)=O)C(=O)CS + [H] (hydrogen atom)", "enthalpy_of_homolysis_kcal_per_mol": 94.8}
{"bond": "C-H", "radicals_formed": "CC(=O)O[CH]N(C)C(=O)CS + [H] (hydrogen atom)", "enthalpy_of_homolysis_kcal_per_mol": 97.1}
{"bond": "C-H", "radicals_formed": "[CH2]C(=O)OCN(C)C(=O)CS + [H] (hydrogen atom)", "enthalpy_of_homolysis_kcal_per_mol": 99.0}
{"bond": "C-O", "radicals_formed": "C[C]=O (acetyl radical) + CN(C[O])C(=O)CS", "enthalpy_of_homolysis_kcal_per_mol": 99.1}